Calculated proton affinities (isolated molecules, 298.15 K, ±3 kJ/mol):

**CS(=O)(=O)c1ccccc1C(N)F**

ion formed: atom, proton affinity (kJ/mol)
- CS(=O)(=O)c1ccccc1C([NH3+])F: N, 908

**CS(=O)(=O)c1ccccc1NC(=O)C1CCOC1**

- CS(=O)(=O)c1ccccc1NC(=[OH+])C1CCOC1: O, 915
- CS(=O)(=O)c1ccccc1NC(=O)C1CC[OH+]C1: O, 894

**CS(=O)(=O)c1ccccc1NS(=O)(=O)C1CCc2ccccc2C1**

- CS(=O)(=O)c1ccccc1NS(=O)(=[OH+])C1CCc2ccccc2C1: O, 869
- CS(=O)(=[OH+])c1ccccc1NS(=O)(=O)C1CCc2ccccc2C1: O, 868

**CS(=O)(=O)c1ccn(Cc2cnc[nH]2)n1**

- CS(=O)(=O)c1ccn(Cc2c[nH+]c[nH]2)n1: N, 962
- CS(=O)(=O)c1ccn(Cc2cnc[nH]2)[nH+]1: N, 877
- CS(=O)(=[OH+])c1ccn(Cc2cnc[nH]2)n1: O, 831

**CS(=O)(=O)c1cn[nH]c1**

- CS(=O)(=O)c1c[nH][nH+]c1: N, 850
- CS(=O)(=[OH+])c1cn[nH]c1: O, 815

**CS(=O)(=O)c1cnc(CCO)cn1**

- CS(=O)(=O)c1c[nH+]c(CCO)cn1: N, 903
- CS(=O)(=O)c1cnc(CCO)c[nH+]1: N, 885
- CS(=O)(=[OH+])c1cnc(CCO)cn1: O, 833

**CS(=O)(=O)c1cnc(Sc2ncc(C#N)cn2)c(F)c1**

- CS(=O)(=O)c1c[nH+]c(Sc2ncc(C#N)cn2)c(F)c1: N, 909
- CS(=O)(=O)c1cnc(Sc2ncc(C#N)c[nH+]2)c(F)c1: N, 896
- CS(=O)(=[OH+])c1cnc(Sc2ncc(C#N)cn2)c(F)c1: O, 791
- CS(=O)(=O)c1cnc(Sc2ncc(C#[NH+])cn2)c(F)c1: N, 789
- CS(=O)(=O)c1cnc([SH+]c2ncc(C#N)cn2)c(F)c1: S, 763

**CS(=O)(=O)c1cnc2c(Cl)nc(C=NO)cc2n1**

- CS(=O)(=O)c1cnc2c(Cl)[nH+]c(C=NO)cc2n1: N, 899
- CS(=O)(=O)c1cnc2c(Cl)nc(C=[NH+]O)cc2n1: N, 881
- CS(=O)(=O)c1c[nH+]c2c(Cl)nc(C=NO)cc2n1: N, 861
- CS(=O)(=O)c1cnc2c(Cl)nc(C=NO)cc2[nH+]1: N, 858
- CS(=O)(=[OH+])c1cnc2c(Cl)nc(C=NO)cc2n1: O, 804